Heats of reaction (calculated, gas phase, 298.15 K, from a machine-learned potential, ±0.7 kcal/mol)

reaction: reaction enthalpy (kcal/mol) | ΔG (kcal/mol) | log10 K
COC(=O)c1cccc(F)c1C(F)(F)F + O → CO + O=C(O)c1cccc(F)c1C(F)(F)F: 6.0 | 4.9 | -3.6
COC(=O)c1cccc(F)c1C(F)(F)F + O[N+](=O)[O-] → COC(=O)c1ccc([N+](=O)[O-])c(F)c1C(F)(F)F + O: -20.5 | -19.2 | 14.1
COC(=O)c1cccc(F)c1C(F)(F)F + ClCl → COC(=O)c1cc(Cl)cc(F)c1C(F)(F)F + Cl: -27.7 | -27.2 | 19.9
COC(=O)c1cccc(F)c1C(F)(F)F + ClCl → COC(=O)c1ccc(Cl)c(F)c1C(F)(F)F + Cl: -25.7 | -25.1 | 18.4
COC(=O)c1cccc(F)c1C(F)(F)F + O[N+](=O)[O-] → COC(=O)c1c([N+](=O)[O-])ccc(F)c1C(F)(F)F + O: -24.5 | -22.7 | 16.6
COC(=O)c1cccc(F)c1C(F)(F)F + ClCl → O=C(OCCl)c1cccc(F)c1C(F)(F)F + Cl: -27.6 | -26.7 | 19.6
COC(=O)c1cccc(F)c1C(F)(F)F + C → COC(=O)c1cccc(F)c1C + FC(F)F: -3.0 | -4.9 | 3.6
COC(=O)c1cccc(F)c1C(F)(F)F + C → COC=O + Cc1cccc(F)c1C(F)(F)F: 4.5 | 2.4 | -1.7
C=CC(=O)CC(F)(F)F + CO → C=CC(O)(CC(F)(F)F)OC: -8.9 | 4.3 | -3.1
C=CC(=O)CC(F)(F)F + C → C=CC(C)=O + CC(F)(F)F: -3.3 | -5.0 | 3.7
C=CC(=O)CC(F)(F)F + ClCl → C=CC(=O)C(Cl)C(F)(F)F + Cl: -23.1 | -22.7 | 16.6
C=CC(=O)CC(F)(F)F + O → O=C(CCO)CC(F)(F)F: -10.6 | 0.7 | -0.5
C=CC(=O)CC(F)(F)F + O → C=CC(O)(O)CC(F)(F)F: -4.9 | 7.0 | -5.1
C=CC(=O)CC(F)(F)F + Cl → O=C(CCCl)CC(F)(F)F: -14.2 | -3.7 | 2.7
C=CC(=O)CC(F)(F)F + Br → O=C(CCBr)CC(F)(F)F: -16.3 | -5.5 | 4.1
C=CC(=O)CC(F)(F)F + NO → C=CC(CC(F)(F)F)=NO + O: -13.9 | -11.9 | 8.7
CC(=O)OC=COCS + C → CC + O=COC=COCS: 10.3 | 10.0 | -7.3
CC(=O)OC=COCS + C=CC=C → CC(=O)OC1CC=CCC1OCS: -44.1 | -28.3 | 20.7
CC(=O)OC=COCS + ClCl → CC(=O)OC=COC(S)Cl + Cl: -27.4 | -26.0 | 19.0
CC(=O)OC=COCS + Cl → CC(=O)OCC(Cl)OCS: -18.1 | -6.9 | 5.1
CC(=O)OC=COCS + [H][H] → CC(=O)OCCOCS: -29.9 | -21.0 | 15.4
CC(=O)OC=COCS + O → CC(=O)OC(O)COCS: -18.6 | -6.6 | 4.8
CC(=O)OC=COCS + BrBr → CC(=O)OC(Br)C(Br)OCS: -27.9 | -16.2 | 11.8
CC(=O)OC=COCS + O → CC(=O)O + OC=COCS: -1.0 | -2.1 | 1.5
COC(=O)c1cc(F)cc(C(N)=O)n1 + ClCl → COC(=O)c1cc(F)c(Cl)c(C(N)=O)n1 + Cl: -20.0 | -19.5 | 14.3
COC(=O)c1cc(F)cc(C(N)=O)n1 + O → COC(=O)c1cc(F)cc(C(=O)O)n1 + N: 4.3 | 4.6 | -3.4
COC(=O)c1cc(F)cc(C(N)=O)n1 + O → CO + NC(=O)c1cc(F)cc(C(=O)O)n1: 4.7 | 3.5 | -2.5
COC(=O)c1cc(F)cc(C(N)=O)n1 + ClCl → NC(=O)c1cc(F)cc(C(=O)OCCl)n1 + Cl: -27.5 | -26.6 | 19.5
COC(=O)c1cc(F)cc(C(N)=O)n1 + ClCl → COC(=O)c1nc(C(N)=O)cc(F)c1Cl + Cl: -20.9 | -20.5 | 15.0
COC(=O)c1cc(F)cc(C(N)=O)n1 + O[N+](=O)[O-] → COC(=O)c1cc(F)c([N+](=O)[O-])c(C(N)=O)n1 + O: -15.6 | -14.2 | 10.4